Computed conformers (isolated molecules, atoms numbered as in the SMILES, hydrogens last, ±0.1 kcal/mol)

CCO[C@]1(CN[C@H]2CSCS2)C[C@@H](/C=C/c2cccs2)CN1:

| conformer | shape | ΔE (kcal/mol) |
| --- | --- | --- |
| 1 | C1-C2-O3-C4 178°; C2-O3-C4-C5 -68°; O3-C4-C5-N6 -51°; C4-C5-N6-C7 167°; C5-N6-C7-C8 176° | 0.00 |
| 2 | C1-C2-O3-C4 -159°; C2-O3-C4-C5 -66°; O3-C4-C5-N6 178°; C4-C5-N6-C7 -177°; C5-N6-C7-C8 178° | 0.50 |
| 3 | C1-C2-O3-C4 173°; C2-O3-C4-C5 175°; O3-C4-C5-N6 -62°; C4-C5-N6-C7 178°; C5-N6-C7-C8 178° | 2.13 |
| 4 | C1-C2-O3-C4 -174°; C2-O3-C4-C5 -59°; O3-C4-C5-N6 -49°; C4-C5-N6-C7 -180°; C5-N6-C7-C8 166° | 2.68 |
| 5 | C1-C2-O3-C4 -99°; C2-O3-C4-C5 -175°; O3-C4-C5-N6 -61°; C4-C5-N6-C7 180°; C5-N6-C7-C8 177° | 2.70 |

CCO[C@]1(CN[C@@H]2CSCS2)C[C@H](/C=C/c2cccs2)CN1:

| conformer | shape | ΔE (kcal/mol) |
| --- | --- | --- |
| 1 | C1-C2-O3-C4 -171°; C2-O3-C4-C5 -49°; O3-C4-C5-N6 -52°; C4-C5-N6-C7 -160°; C5-N6-C7-C8 -178° | 0.00 |
| 2 | C1-C2-O3-C4 177°; C2-O3-C4-C5 -175°; O3-C4-C5-N6 64°; C4-C5-N6-C7 167°; C5-N6-C7-C8 48° | 0.66 |
| 3 | C1-C2-O3-C4 177°; C2-O3-C4-C5 -167°; O3-C4-C5-N6 70°; C4-C5-N6-C7 177°; C5-N6-C7-C8 -74° | 1.18 |
| 4 | C1-C2-O3-C4 -160°; C2-O3-C4-C5 -61°; O3-C4-C5-N6 -177°; C4-C5-N6-C7 -159°; C5-N6-C7-C8 75° | 2.13 |
| 5 | C1-C2-O3-C4 -178°; C2-O3-C4-C5 -172°; O3-C4-C5-N6 -179°; C4-C5-N6-C7 179°; C5-N6-C7-C8 60° | 3.69 |